Calculated bonds broken and formed (isolated molecules, 298.15 K, bond dissociation enthalpies in kJ/mol, from a machine-learned potential, ±2 kJ/mol)

CCC(=O)Cc1ccc([N+](=O)[O-])cc1 + chloromethane, CCl → Cc1ccc([N+](=O)[O-])cc1 + CCC(=O)CCl: ΔH 2.2 kJ/mol
  broken: C-C in CCC(=O)Cc1ccc([N+](=O)[O-])cc1 408.4, C-Cl in chloromethane, CCl 349.7
  formed: C-C in Cc1ccc([N+](=O)[O-])cc1 436.9, C-Cl in CCC(=O)CCl 319.0

CCCC(=O)Cc1ccccc1 + chlorine, ClCl → CCCC(=O)Cc1ccccc1Cl + hydrogen chloride, Cl: ΔH -123.8 kJ/mol
  broken: C-H in CCCC(=O)Cc1ccccc1 473.6, Cl-Cl in chlorine, ClCl 242.0
  formed: C-Cl in CCCC(=O)Cc1ccccc1Cl 408.3, H-Cl in hydrogen chloride, Cl 431.1

CCCC(=O)c1ccccc1 + chlorine, ClCl → hydrogen chloride, Cl + CCCC(=O)c1ccc(Cl)cc1: ΔH -122.9 kJ/mol
  broken: H-C in CCCC(=O)c1ccccc1 472.0, Cl-Cl in chlorine, ClCl 242.0
  formed: H-Cl in hydrogen chloride, Cl 431.1, C-Cl in CCCC(=O)c1ccc(Cl)cc1 405.8

CN(C)C(=O)CC(C)(C)C + chlorine, ClCl → CN(CCl)C(=O)CC(C)(C)C + hydrogen chloride, Cl: ΔH -132.7 kJ/mol
  broken: C-H in CN(C)C(=O)CC(C)(C)C 382.9, Cl-Cl in chlorine, ClCl 242.0
  formed: C-Cl in CN(CCl)C(=O)CC(C)(C)C 326.5, H-Cl in hydrogen chloride, Cl 431.1

CN(C)C(=O)C[N+](=O)[O-] + chloromethane, CCl → trimethylamine, CN(C)C + O=C(Cl)C[N+](=O)[O-]: ΔH 63.2 kJ/mol
  broken: N-C in CN(C)C(=O)C[N+](=O)[O-] 387.9, C-Cl in chloromethane, CCl 349.7
  formed: N-C in trimethylamine, CN(C)C 329.9, C-Cl in O=C(Cl)C[N+](=O)[O-] 344.5

CN(C)CC(=O)Br + chlorine, ClCl → CN(C)C(Cl)C(=O)Br + hydrogen chloride, Cl: ΔH -117.7 kJ/mol
  broken: C-H in CN(C)CC(=O)Br 325.9, Cl-Cl in chlorine, ClCl 242.0
  formed: C-Cl in CN(C)C(Cl)C(=O)Br 254.5, H-Cl in hydrogen chloride, Cl 431.1